**Conformers, computed (gas phase, atoms numbered as in the SMILES, hydrogens last, from a machine-learned potential, ±0.4 kJ/mol)**

C#C[C@@H]1COC(=O)[C@H]1[C@H]1CO1:

conformer,shape,ΔE (kJ/mol)
1,C6-C8-C9-C10 -19°,0.00
2,C6-C8-C9-C10 -26°,1.80
3,C6-C8-C9-C10 -162°,7.09
4,C6-C8-C9-C10 71°,7.32
5,C6-C8-C9-C10 92°,8.90

C#C[C@@H]1COC(=O)[C@@H]1C=C:

conformer,shape,ΔE (kJ/mol)
1,C6-C8-C9-C10 4°,0.00
2,C6-C8-C9-C10 122°,2.61
3,C6-C8-C9-C10 115°,3.56
4,C6-C8-C9-C10 -147°,6.04

C#C[C@@H]1COC(=O)[C@@H]1CC(C)=O:

conformer,shape,ΔE (kJ/mol)
1,C6-C8-C9-C10 173°; C8-C9-C10-C11 175°,0.00
2,C6-C8-C9-C10 -58°; C8-C9-C10-C11 -168°,5.22
3,C6-C8-C9-C10 74°; C8-C9-C10-C11 -137°,6.68
4,C6-C8-C9-C10 162°; C8-C9-C10-C11 162°,7.84

C#C[C@@H]1COC(=O)[C@@H]1CN:

conformer,shape,ΔE (kJ/mol)
1,C6-C8-C9-N10 -51°; C8-C9-N10-H18 83°,0.00
2,C6-C8-C9-N10 72°; C8-C9-N10-H18 177°,0.88
3,C6-C8-C9-N10 180°; C8-C9-N10-H18 -165°,1.02
4,C6-C8-C9-N10 65°; C8-C9-N10-H18 -51°,3.00
5,C6-C8-C9-N10 -179°; C8-C9-N10-H18 -57°,5.17

C#C[C@@H]1COC(=O)[C@@H]1COC:

conformer,shape,ΔE (kJ/mol)
1,C6-C8-C9-O10 -57°; C8-C9-O10-C11 179°,0.00
2,C6-C8-C9-O10 177°; C8-C9-O10-C11 177°,2.35
3,C6-C8-C9-O10 176°; C8-C9-O10-C11 -80°,10.53
4,C6-C8-C9-O10 88°; C8-C9-O10-C11 -172°,13.96
5,C6-C8-C9-O10 164°; C8-C9-O10-C11 -82°,16.97

C#C[C@@H]1COC(=O)[C@H]1COC:

conformer,shape,ΔE (kJ/mol)
1,C6-C8-C9-O10 67°; C8-C9-O10-C11 -172°,0.00
2,C6-C8-C9-O10 63°; C8-C9-O10-C11 -174°,4.23
3,C6-C8-C9-O10 -180°; C8-C9-O10-C11 180°,7.10